Tautomeric equilibria, calculated (gas phase, 298.15 K, ±0.03 eV):

tautomer A: tautomer B; ΔH (A to B) (eV); ΔG (A to B) (eV); B at equilibrium (%)
- C=C(O)OC=C(O)N(C)CC(=O)OC: COC(=O)CN(C)C(=O)COC(C)=O; -2.171; -2.207; >99
- C=C(O)OCC(=O)N(C)C=C(O)OC: COC(=O)CN(C)C(=O)COC(C)=O; -2.239; -2.256; >99
- COC(O)=CN(C)C(O)=COC(C)=O: COC(=O)CN(C)C(=O)COC(C)=O; -2.055; -2.086; >99
- C=C(O)OCC(=O)N(C)CC(=O)OC: COC(=O)CN(C)C(=O)COC(C)=O; -1.189; -1.226; >99